Electron affinities of radicals (calculated, isolated molecules, 298.15 K, ±2 kJ/mol):

| radical | anion | electron affinity (kJ/mol) |
| --- | --- | --- |
| COC1CC[C](C(C)=O)C1 | COC1CC[C-](C(C)=O)C1 | 146.3 |
| [CH2]C(=O)C1CCC(OC)C1 | [CH2-]C(=O)C1CCC(OC)C1 | 190.7 |